Calculated effects of one substituent (isolated molecules, 298.15 K, ±2 kJ/mol):

**Bond dissociation enthalpy**

| substituent | molecule | product | bond dissociation enthalpy (kJ/mol) |
| --- | --- | --- | --- |
| dimethylphosphino | CP(C)Cc1cccc(S)c1 | CP(C)Cc1[c]ccc(S)c1 + [H] | 473.4 |
| hydroxymethyl | OCCc1cccc(S)c1 | OCCc1[c]ccc(S)c1 + [H] | 474.1 |
| amino | NCc1cccc(S)c1 | NCc1[c]ccc(S)c1 + [H] | 473.5 |
| hydroxy | OCc1cccc(S)c1 | OCc1[c]ccc(S)c1 + [H] | 474.5 |
| aminomethyl | NCCc1cccc(S)c1 | NCCc1[c]ccc(S)c1 + [H] | 473.6 |
| chloro | Sc1cccc(CCl)c1 | Sc1cc[c]c(CCl)c1 + [H] | 476.5 |
| 4-fluorophenyl | Fc1ccc(Cc2cccc(S)c2)cc1 | Fc1ccc(Cc2[c]ccc(S)c2)cc1 + [H] | 474.4 |
| carbamoyl | NC(=O)Cc1cccc(S)c1 | NC(=O)Cc1[c]ccc(S)c1 + [H] | 475.6 |
| 2-hydroxyethyl | OCCCc1cccc(S)c1 | OCCCc1[c]ccc(S)c1 + [H] | 473.3 |
| H | Cc1cccc(S)c1 | Cc1[c]ccc(S)c1 + [H] | 473.9 |
| propargyl | C#CCCc1cccc(S)c1 | C#CCCc1[c]ccc(S)c1 + [H] | 474.2 |

**Deprotonation enthalpy**

| substituent | molecule | product | deprotonation enthalpy (kJ/mol) |
| --- | --- | --- | --- |
| acetamido | COP(=O)(CC(=O)NCNC(C)=O)OC | COP(=O)([CH-]C(=O)NCNC(C)=O)OC | 1434.5 |
| nitro | COP(=O)(CC(=O)NC[N+](=O)[O-])OC | COP(=O)([CH-]C(=O)NC[N+](=O)[O-])OC | 1417.3 |
| mercapto | COP(=O)(CC(=O)NCS)OC | COP(=O)([CH-]C(=O)NCS)OC | 1448.9 |
| phenyl | COP(=O)(CC(=O)NCc1ccccc1)OC | COP(=O)([CH-]C(=O)NCc1ccccc1)OC | 1458.0 |
| methylsulfonyl | COP(=O)(CC(=O)NCS(C)(=O)=O)OC | COP(=O)([CH-]C(=O)NCS(C)(=O)=O)OC | 1405.6 |
| H | CNC(=O)CP(=O)(OC)OC | CNC(=O)[CH-]P(=O)(OC)OC | 1467.1 |
| acetoxy | COP(=O)(CC(=O)NCOC(C)=O)OC | COP(=O)([CH-]C(=O)NCOC(C)=O)OC | 1444.0 |
| carboxy | COP(=O)(CC(=O)NCC(=O)O)OC | COP(=O)([CH-]C(=O)NCC(=O)O)OC | 1403.7 |

| substituent | molecule | product | deprotonation enthalpy (kJ/mol) |
| --- | --- | --- | --- |
| mercapto | Sc1ccc2c(S)c[nH]c2c1 | Sc1ccc2c(S)c[n-]c2c1 | 1411.7 |
| vinyl | C=Cc1ccc2c(S)c[nH]c2c1 | C=Cc1ccc2c(S)c[n-]c2c1 | 1421.0 |
| tert-butyl | CC(C)(C)c1ccc2c(S)c[nH]c2c1 | CC(C)(C)c1ccc2c(S)c[n-]c2c1 | 1432.8 |
| aminomethyl | NCc1ccc2c(S)c[nH]c2c1 | NCc1ccc2c(S)c[n-]c2c1 | 1424.3 |
| H | Sc1c[nH]c2ccccc12 | Sc1c[n-]c2ccccc12 | 1432.6 |
| formyl | O=Cc1ccc2c(S)c[nH]c2c1 | O=Cc1ccc2c(S)c[n-]c2c1 | 1389.8 |
| methoxy | COc1ccc2c(S)c[nH]c2c1 | COc1ccc2c(S)c[n-]c2c1 | 1431.8 |
| carbamoyl | NC(=O)c1ccc2c(S)c[nH]c2c1 | NC(=O)c1ccc2c(S)c[n-]c2c1 | 1403.5 |
| methoxycarbonyl | COC(=O)c1ccc2c(S)c[nH]c2c1 | COC(=O)c1ccc2c(S)c[n-]c2c1 | 1404.2 |
| isopropyl | CC(C)c1ccc2c(S)c[nH]c2c1 | CC(C)c1ccc2c(S)c[n-]c2c1 | 1433.1 |
| methylthio | CSc1ccc2c(S)c[nH]c2c1 | CSc1ccc2c(S)c[n-]c2c1 | 1413.7 |
| trifluoromethyl | FC(F)(F)c1ccc2c(S)c[nH]c2c1 | FC(F)(F)c1ccc2c(S)c[n-]c2c1 | 1395.2 |
| methyl | Cc1ccc2c(S)c[nH]c2c1 | Cc1ccc2c(S)c[n-]c2c1 | 1435.8 |
| carboxy | O=C(O)c1ccc2c(S)c[nH]c2c1 | O=C(O)c1ccc2c(S)c[n-]c2c1 | 1398.4 |
| fluoro | Fc1ccc2c(S)c[nH]c2c1 | Fc1ccc2c(S)c[n-]c2c1 | 1418.2 |
| methylsulfonyl | CS(=O)(=O)c1ccc2c(S)c[nH]c2c1 | CS(=O)(=O)c1ccc2c(S)c[n-]c2c1 | 1381.4 |
| phenyl | Sc1c[nH]c2cc(-c3ccccc3)ccc12 | Sc1c[n-]c2cc(-c3ccccc3)ccc12 | 1418.3 |
| ethyl | CCc1ccc2c(S)c[nH]c2c1 | CCc1ccc2c(S)c[n-]c2c1 | 1434.3 |
| hydroxy | Oc1ccc2c(S)c[nH]c2c1 | Oc1ccc2c(S)c[n-]c2c1 | 1432.1 |
| acetyl | CC(=O)c1ccc2c(S)c[nH]c2c1 | CC(=O)c1ccc2c(S)c[n-]c2c1 | 1398.7 |
| chloro | Sc1c[nH]c2cc(Cl)ccc12 | Sc1c[n-]c2cc(Cl)ccc12 | 1409.4 |
| nitro | O=[N+]([O-])c1ccc2c(S)c[nH]c2c1 | O=[N+]([O-])c1ccc2c(S)c[n-]c2c1 | 1374.1 |
| amino | Nc1ccc2c(S)c[nH]c2c1 | Nc1ccc2c(S)c[n-]c2c1 | 1442.3 |
| cyano | N#Cc1ccc2c(S)c[nH]c2c1 | N#Cc1ccc2c(S)c[n-]c2c1 | 1380.1 |
| benzyl | Sc1c[nH]c2cc(Cc3ccccc3)ccc12 | Sc1c[n-]c2cc(Cc3ccccc3)ccc12 | 1424.9 |
| acetoxy | CC(=O)Oc1ccc2c(S)c[nH]c2c1 | CC(=O)Oc1ccc2c(S)c[n-]c2c1 | 1410.6 |
| bromo | Sc1c[nH]c2cc(Br)ccc12 | Sc1c[n-]c2cc(Br)ccc12 | 1406.6 |
| dimethylamino | CN(C)c1ccc2c(S)c[nH]c2c1 | CN(C)c1ccc2c(S)c[n-]c2c1 | 1436.6 |
| cyclopropyl | Sc1c[nH]c2cc(C3CC3)ccc12 | Sc1c[n-]c2cc(C3CC3)ccc12 | 1432.8 |
| hydroxymethyl | OCc1ccc2c(S)c[nH]c2c1 | OCc1ccc2c(S)c[n-]c2c1 | 1415.3 |
| acetamido | CC(=O)Nc1ccc2c(S)c[nH]c2c1 | CC(=O)Nc1ccc2c(S)c[n-]c2c1 | 1410.4 |
| ethynyl | C#Cc1ccc2c(S)c[nH]c2c1 | C#Cc1ccc2c(S)c[n-]c2c1 | 1410.9 |